Bonds broken and formed (calculated, gas phase, 298.15 K, bond dissociation enthalpies in kJ/mol, from a machine-learned potential, ±1.9 kJ/mol)

CNC(=O)CF + chloromethane, CCl -> CC(=O)CF + CNCl; broken C-N in CNC(=O)CF 420, C-Cl in chloromethane, CCl 350; formed C-C in CC(=O)CF 361, N-Cl in CNCl 249; ΔH 770 - 610 = 160 kJ/mol

N#CCC1CCO1 + hydrogen, [H][H] -> acetonitrile, CC#N + C1COC1; broken C-C in N#CCC1CCO1 342, H-H in hydrogen, [H][H] 435; formed C-H in acetonitrile, CC#N 403, C-H in C1COC1 397; ΔH 777 - 800 = -23 kJ/mol